Computed heats of reaction (gas phase, 298.15 K, from a machine-learned potential, ±0.6 kcal/mol):

reaction	type	heat of reaction (kcal/mol)	Gibbs energy of reaction (kcal/mol)	log10 K
CN=C1CCCCC1F + water (O) = O=C1CCCCC1F + methylamine (CN)	reverse of the imine formation with methylamine	2.5	1.6	-1.2
O=CC1CCC(O)(O)CC1 = O=CC1CCC(=O)CC1 + water (O)	reverse of the hydration of the carbonyl group	7.7	-4.1	3.0